Distorted molecules, computed forces (kcal/mol/Å, ±0.2) and positions (Å). Atoms in the order of the SMILES, hydrogens last

**CC(C)CC(=O)OC(=O)COc1ccccc1**

Energy above the relaxed shape: 208.7 kcal/mol

33
forces, positions
C 431.9 112.2 -142.2 -2.514 -0.298 0.972
C -23.1 -36.6 39.7 -1.761 -0.932 -0.373
C 127.6 156.3 -65.2 -2.896 -1.143 -1.403
C 102.4 171.7 31.0 -1.147 -2.418 -0.022
C -94.0 22.8 -310.0 0.193 -2.248 0.877
O 26.6 -42.1 299.4 0.292 -2.404 1.949
O 42.5 18.8 -2.0 1.211 -1.895 0.043
C -24.4 -6.7 7.0 2.436 -1.537 0.710
O -5.7 17.5 1.6 3.411 -2.196 0.530
C -218.6 -188.6 12.1 2.309 -0.332 1.766
O 70.7 -71.4 75.7 1.039 0.394 1.465
C -45.7 158.2 -142.5 1.268 1.205 0.513
C -3.5 -47.6 40.9 0.187 2.281 0.382
C 153.7 -140.1 7.9 0.083 3.227 -0.657
C 32.4 -108.9 37.8 1.069 3.223 -1.647
C -151.4 42.9 167.0 2.045 2.103 -1.697
C -123.6 16.8 57.4 2.300 1.257 -0.582
H -55.1 11.5 -16.5 -1.544 -0.371 1.668
H -298.1 -229.6 141.6 -3.124 -0.787 1.287
H -28.2 97.9 -14.2 -2.648 0.659 0.779
H -24.5 -3.5 8.1 -0.898 -0.323 -0.741
H 4.5 -59.0 -1.8 -3.229 -0.001 -1.565
H -6.9 -1.0 8.2 -2.534 -1.517 -2.372
H -112.9 -80.0 54.8 -3.619 -1.636 -1.017
H -98.1 -81.4 72.3 -1.846 -2.897 0.424
H 29.0 -47.4 -89.7 -0.914 -2.734 -0.927
H 20.0 50.9 -34.0 2.076 -1.024 2.701
H 156.0 111.4 -2.6 3.105 0.138 1.648
H 55.9 -1.9 -44.8 -0.703 2.267 1.204
H -126.2 119.8 5.9 -0.621 3.838 -0.536
H -3.0 50.0 -53.5 1.102 3.852 -2.433
H 147.5 10.9 -135.0 2.834 2.090 -2.188
H 42.3 -23.9 -14.4 2.981 0.483 -0.523

**C[Si](C)(C)[C@H]1O[C@H]1C(=O)O**

Energy above the relaxed shape: 9.8 kcal/mol

22
forces, positions
C -18.7 -13.9 -11.9 -0.541 0.725 1.964
Si 18.8 31.2 33.8 0.216 -0.470 0.710
C 4.2 -51.2 9.1 1.889 0.181 0.124
C 12.4 -12.7 37.8 0.438 -2.132 1.473
C -35.2 -45.8 -48.2 -0.963 -0.694 -0.671
O 25.4 -5.0 -14.7 -2.219 0.059 -0.719
C -11.0 3.9 23.0 -1.276 0.209 -1.808
C -17.0 -51.6 -80.9 -0.586 1.532 -1.843
O 14.9 55.5 69.0 -0.419 2.258 -0.958
O -17.0 -31.7 6.7 -0.171 1.774 -3.123
H 19.9 8.5 -6.2 -1.549 0.361 2.296
H 5.1 0.1 9.3 0.102 0.811 2.824
H -1.9 -3.4 1.7 -0.650 1.712 1.509
H -8.4 5.2 -1.8 2.637 0.141 0.930
H -0.1 31.8 -11.3 1.833 1.141 -0.292
H -3.8 7.3 1.7 2.286 -0.519 -0.634
H 2.5 -1.9 -1.6 0.852 -2.873 0.795
H -9.1 3.6 -27.8 1.090 -2.103 2.402
H -4.8 1.4 -7.3 -0.490 -2.538 1.882
H 4.8 38.5 17.0 -1.128 -1.792 -1.011
H 1.3 -2.6 3.1 -1.595 -0.174 -2.770
H 17.8 32.4 -0.5 0.276 2.597 -3.107

**O/C=C\C=N\C1CCC1**

Energy above the relaxed shape: 32.8 kcal/mol

20
forces, positions
O 18.7 21.3 0.8 1.389 -1.281 -2.348
C -6.9 -15.1 44.6 2.578 -0.701 -2.051
C -68.7 -6.5 -10.9 2.826 0.002 -0.904
C 107.1 19.1 -18.1 1.673 0.325 -0.003
N -51.0 -41.0 -25.0 0.504 0.024 -0.252
C 35.7 32.7 10.1 -0.524 0.349 0.661
C -74.5 -46.0 -110.9 -1.344 -0.700 1.285
C -3.0 -60.5 -133.6 -2.567 0.261 1.232
C -48.2 2.8 44.7 -1.699 1.031 0.043
H 6.6 -3.9 -5.7 0.743 -0.910 -1.676
H 1.7 -4.5 -25.0 3.444 -1.039 -2.571
H 18.4 6.4 4.0 3.790 0.368 -0.683
H -3.6 7.0 22.1 1.972 0.920 0.838
H 3.4 6.9 5.1 -0.119 0.966 1.464
H 10.9 55.0 39.6 -1.540 -1.627 0.494
H 29.8 -33.0 80.4 -1.135 -1.162 2.143
H -9.6 58.4 83.6 -2.710 0.840 2.019
H 34.5 11.8 14.8 -3.570 -0.163 0.873
H -5.7 11.8 -6.0 -1.904 0.534 -0.899
H 4.3 -22.6 -14.7 -1.764 2.143 0.103

**C1=C[C@H]([C@H]2CO2)OOC1**

Energy above the relaxed shape: 71.1 kcal/mol

17
forces, positions
C 31.9 110.6 -102.2 -1.580 0.400 -0.757
C -164.6 -52.4 125.5 -1.018 -0.571 -0.142
C 128.1 38.0 -78.5 0.232 -1.096 -0.075
C 47.6 -193.7 -131.0 1.161 -0.744 1.053
C -51.6 209.8 192.6 0.980 0.278 1.802
O 10.2 48.7 6.7 0.588 -1.156 2.279
O -10.9 19.5 13.3 0.926 -0.636 -1.337
O 1.9 10.5 -17.9 0.759 0.828 -1.300
C -11.6 9.3 57.3 -0.559 1.173 -1.774
H -1.3 -25.2 15.9 -2.551 0.894 -0.803
H 33.4 27.8 -37.0 -1.738 -1.138 0.642
H -0.8 -64.1 11.3 0.248 -2.075 -0.391
H -19.4 8.6 2.7 2.186 -1.142 0.851
H -22.2 -40.9 -41.0 1.744 0.824 2.516
H 26.1 -46.1 -9.1 0.119 1.059 1.744
H 3.8 -0.5 -9.4 -0.747 0.843 -2.785
H -0.6 -59.8 0.7 -0.585 2.361 -1.712

**C=C[C@H](S)OC/C=C/OC**

Energy above the relaxed shape: 15.3 kcal/mol

22
forces, positions
C -25.3 -19.8 251.9 -1.002 2.392 2.068
C -6.5 40.3 -65.1 -0.713 1.305 2.905
C 0.0 -2.7 3.7 -0.155 0.051 2.313
S 0.4 -0.7 0.4 1.458 -0.344 3.106
O -0.1 0.4 0.4 -0.078 0.173 0.928
C 0.0 -0.6 -0.1 0.124 -1.071 0.262
C -0.7 -0.5 -0.6 0.317 -0.810 -1.189
C 0.6 0.6 0.6 -0.585 -1.230 -2.082
O -0.3 -0.3 0.3 -0.551 -1.090 -3.423
C 0.2 -0.3 -0.6 0.575 -0.405 -3.939
H 19.8 1.6 -151.9 -0.880 2.412 1.127
H 13.6 -25.9 -36.0 -1.399 3.274 2.686
H -2.3 7.8 -2.9 -0.842 1.283 3.979
H 0.3 -0.9 -0.2 -0.780 -0.807 2.592
H -0.1 0.2 -0.1 1.972 0.878 2.928
H -0.2 0.1 0.0 1.002 -1.560 0.691
H 0.3 0.2 -0.1 -0.746 -1.717 0.426
H 0.2 0.1 0.0 1.205 -0.271 -1.482
H -0.2 -0.2 0.0 -1.478 -1.759 -1.776
H 0.1 0.1 0.3 0.451 -0.385 -5.017
H 0.0 0.2 0.2 0.619 0.614 -3.552
H -0.1 0.1 0.0 1.497 -0.929 -3.683

**N#Cc1ccc(C2COOC2)cc1**

Energy above the relaxed shape: 177.1 kcal/mol

22
forces, positions
N -114.7 -33.8 5.1 -4.622 -2.427 0.429
C 132.1 52.8 -47.2 -3.530 -2.200 0.550
C -12.9 53.4 60.2 -2.228 -1.574 0.144
C -18.2 -6.8 11.1 -1.214 -1.802 1.092
C -0.9 -171.5 118.2 0.007 -1.016 1.161
C -18.3 123.7 -128.7 0.212 -0.087 0.322
C 100.9 -71.7 35.9 1.438 0.742 0.195
C -198.0 -103.3 209.1 1.522 2.318 0.167
O -92.9 109.0 -44.5 1.534 2.653 -1.055
O 163.9 -82.1 -96.6 2.534 1.925 -1.418
C -92.3 -37.4 -79.0 2.208 0.591 -1.105
C -103.6 -47.3 35.0 -0.836 0.230 -0.600
C 347.6 -157.1 202.3 -2.202 -0.280 -0.612
H 39.3 14.4 -19.5 -1.624 -2.503 1.885
H -47.4 30.9 -22.3 0.887 -1.457 1.819
H -33.1 53.5 -33.8 2.163 0.136 1.004
H 46.5 36.5 9.4 2.086 2.587 0.996
H 61.9 46.3 -47.3 0.306 2.212 0.801
H 30.0 31.8 52.6 1.504 0.119 -2.029
H 38.6 -0.2 7.1 2.995 -0.103 -1.132
H 30.1 76.2 -55.3 -0.810 0.931 -1.306
H -258.2 82.8 -171.8 -2.951 -0.128 -1.034